Computed isomers (isolated molecules, 298.15 K)

**C11H13F2N3S (±1.1 kJ/mol)**

isomer,ΔH relative to the lowest isomer listed (kJ/mol)
FC(F)[C@H]1NCC[C@H]2Sc3nnccc3C[C@@H]21,0
FC(F)[C@H]1NCC[C@H]2Sc3nnccc3C[C@H]21,1
FC(F)[C@H]1NCC[C@@H]2Sc3nnccc3C[C@@H]21,7
FC(F)[C@H]1NCC[C@@H]2Sc3nnccc3C[C@H]21,10

**C10H20N2O (±1 kJ/mol)**

isomer,ΔH relative to the lowest isomer listed (kJ/mol)
CCO[C@H]1CCN[C@H]2NCCC[C@@H]21,0
CCO[C@H]1CCN[C@H]2NCCC[C@H]21,8
CCO[C@H]1CCN[C@@H]2NCCC[C@H]21,13
CCO[C@H]1CCN[C@@H]2NCCC[C@@H]21,27

**C11H12N2O (±3 kJ/mol)**

isomer,ΔH relative to the lowest isomer listed (kJ/mol)
CC(=O)c1cc2cccc(CN)c2[nH]1,0
N#CCCC(=O)Cc1ccc(N)cc1,50
C=C(/C=C/C(N)=O)c1ccc(N)cc1,62
NCc1ccc(-c2ccc(N)cc2)o1,80
C=CC[C@](N)(O)c1ccc(C#N)cc1,102
CN(C)c1coc(-c2ccccc2)n1,102
CO/C(C)=N/Cc1ccc(C#N)cc1,111
c1nc2c(c3cocc13)NCCCC2,147
C#CCNC(=O)[C@H](N)c1ccccc1,186
COc1ccc(N2C=CNC=C2)cc1,232
CNC#Cc1c(C=O)cccc1NC,260
C(#C[C@H]1CCCCO1)c1ccnnc1,348

**C8H16O5Si (±3 kJ/mol)**

isomer,ΔH relative to the lowest isomer listed (kJ/mol)
C[Si](C)(C)COC(=O)OCCC(=O)O,0
CC(=O)OCOC(=O)OC[Si](C)(C)C,28
COC(=O)COC(=O)OC[Si](C)(C)C,52

**C11H12F2N8O2S (±1.4 kJ/mol)**

isomer,ΔH relative to the lowest isomer listed (kJ/mol)
CNCN(c1c(O)nnnc1NO)[C@H]1Sc2nncc(F)c2[C@H]1F,0
CNCN(c1c(O)nnnc1NO)[C@H]1Sc2nncc(F)c2[C@@H]1F,3

**C9H9F (±0.8 kJ/mol)**

isomer,ΔH relative to the lowest isomer listed (kJ/mol)
C#C[C@@H]1C=C[C@H](CF)C=C1,0
C#C[C@@H]1C=C[C@@H](CF)C=C1,0

**C10H11NO (±2 kJ/mol)**

isomer,ΔH relative to the lowest isomer listed (kJ/mol)
CC(=O)N[C@H]1C=CC2=CC=C[C@H]21,0
CC#C[C@@H]1C=C[C@H](C(N)=O)C=C1,81
N#CC[C@@H]1C=C[C@H]([C@H]2CO2)C=C1,119

**C12H8ClN5 (±3 kJ/mol)**

isomer,ΔH relative to the lowest isomer listed (kJ/mol)
Clc1ccc2ccccc2c1/N=C/n1cnnn1,0
Clc1nnnn1/C=C/c1ccc2cccnc2c1,28
Cc1nnc(/C=N/c2cccnc2)c(Cl)c1C#N,45